Distorted molecules, calculated forces (eV/Å, ±0.009) and positions (Å). Atoms in the order of the SMILES, hydrogens last

O=C(O)[C@H](CCO)[C@@H]1CO1

Energy above the relaxed shape: 1.967 eV

20
forces, positions
O -0.019 -0.051 0.093 1.259 2.196 -1.066
C -0.140 -0.063 -0.515 1.377 1.000 -1.007
O -0.048 0.013 0.134 2.316 0.327 -1.702
C -0.442 1.195 1.968 0.507 0.075 -0.195
C 5.487 -4.456 -6.426 -0.631 -0.521 -0.908
C -1.172 0.091 1.548 -1.320 -1.719 -0.458
O -1.388 -0.659 0.942 -2.396 -1.179 0.283
C 0.829 0.746 1.029 -0.197 0.872 0.868
C -0.117 0.182 0.126 0.426 1.099 2.167
O 0.028 -0.064 -0.138 -0.611 0.119 2.018
H 0.004 -0.002 0.013 2.799 0.987 -2.215
H -0.208 -0.132 -0.172 1.153 -0.658 0.294
H -1.393 1.475 -0.371 -1.102 0.049 -1.640
H -1.746 1.395 2.043 0.147 -1.165 -1.905
H 0.214 0.352 -0.187 -1.772 -2.342 -1.229
H 0.128 0.078 -0.120 -0.701 -2.368 0.170
H -0.050 -0.042 0.043 -2.055 -0.866 1.124
H 0.015 -0.017 -0.046 -0.931 1.588 0.521
H 0.002 -0.035 0.043 0.147 1.967 2.749
H 0.020 -0.007 -0.005 1.407 0.686 2.362

Bond to hydrogen, length, relaxed length, force on H away from its neighbour:
O3–H11 0.965 0.965 -0.006
C4–H12 1.093 1.093 -0.111
C5–H13 1.040 1.091 1.700
C5–H14 1.419 1.092 -3.025
C6–H15 1.089 1.089 -0.158
C6–H16 1.095 1.095 -0.043
O7–H17 0.960 0.960 0.006
C8–H18 1.083 1.083 -0.007
C9–H19 1.082 1.082 -0.005
C9–H20 1.082 1.082 0.020

O=N[C@H](CC1CCC1)c1ccc(F)cc1

Energy above the relaxed shape: 0.519 eV

29
forces, positions
O 0.543 0.520 -0.508 1.121 -3.544 -0.774
N -0.868 -1.179 0.751 1.405 -2.383 -1.034
C 0.917 1.884 -1.435 0.543 -1.459 -0.249
C 0.603 -1.571 1.070 -0.443 -0.818 -1.298
C -1.824 -0.783 -0.525 -1.347 0.167 -0.653
C 2.070 3.057 1.490 -2.577 0.652 -1.517
C -1.539 -0.343 1.571 -3.382 0.675 -0.242
C 0.889 1.099 -0.700 -2.406 -0.352 0.400
C -0.882 -0.479 -1.428 1.466 -0.433 0.378
C -0.288 0.112 2.216 1.398 -0.172 1.711
C 1.018 0.775 -0.416 2.188 0.800 2.319
C -1.698 -1.372 0.052 3.093 1.534 1.509
F 0.425 0.393 0.219 3.848 2.468 2.058
C 0.366 0.055 -0.063 3.142 1.297 0.141
C 1.475 0.809 -1.379 2.311 0.307 -0.414
H -0.769 -0.922 0.651 0.039 -1.964 0.526
H -0.091 0.199 0.112 -1.001 -1.657 -1.737
H 0.444 0.442 -0.502 0.135 -0.396 -2.092
H 0.514 0.800 0.413 -0.818 1.004 -0.274
H -0.782 -1.529 -1.419 -2.850 -0.055 -2.215
H -0.142 -0.820 -0.036 -2.434 1.655 -1.979
H 0.200 -1.109 -0.928 -3.383 1.654 0.333
H 0.335 0.353 -0.031 -4.426 0.319 -0.298
H -0.334 -0.268 -0.131 -2.639 -1.386 0.196
H 0.019 0.028 0.348 -2.151 -0.236 1.441
H 0.292 0.185 -0.392 0.708 -0.732 2.357
H -0.116 -0.135 -0.350 2.164 1.008 3.389
H -0.503 -0.336 0.126 3.872 1.868 -0.448
H -0.278 0.138 1.221 2.413 0.113 -1.513

Bond to hydrogen, length, relaxed length, force on H away from its neighbour:
C3–H16 1.053 1.092 1.289
C4–H17 1.099 1.093 -0.150
C4–H18 1.069 1.093 0.787
C5–H19 1.060 1.092 1.036
C6–H20 1.030 1.091 2.218
C6–H21 1.114 1.089 -0.742
C7–H22 1.135 1.089 -1.426
C7–H23 1.104 1.087 -0.429
C8–H24 1.079 1.092 0.354
C8–H25 1.078 1.089 0.344
C10–H26 1.099 1.082 -0.508
C11–H27 1.090 1.078 -0.367
C14–H28 1.098 1.079 -0.577
C15–H29 1.121 1.082 -1.247

O=C(O)C[C@H](O)[C@@H](O)CCCO

Energy above the relaxed shape: 0.338 eV

26
forces, positions
O 0.791 -0.070 -0.036 -3.324 2.491 -1.242
C -2.196 0.957 -0.846 -3.288 1.757 -0.285
O -0.421 -0.303 0.157 -4.463 1.345 0.252
C 1.227 -1.454 -0.101 -2.112 1.273 0.436
C -0.110 1.570 -0.482 -1.113 0.620 -0.569
O 0.013 -1.634 1.713 -1.702 -0.461 -1.247
C -0.259 1.540 1.395 0.183 0.212 0.114
O 1.564 -1.023 1.006 -0.200 -0.806 1.005
C 1.633 0.794 0.026 1.202 -0.200 -0.887
C -0.225 -0.285 -0.559 2.646 -0.402 -0.356
C -0.814 0.836 0.064 2.913 -1.689 0.410
O -0.013 -0.187 -0.099 2.333 -1.537 1.720
H 0.944 -0.165 0.336 -5.201 1.700 -0.292
H 0.017 0.151 0.138 -1.622 2.104 0.929
H 0.045 0.390 -0.049 -2.391 0.503 1.165
H -0.139 -0.237 0.502 -0.883 1.359 -1.363
H -0.145 1.110 -1.418 -1.685 -1.190 -0.551
H -0.537 -1.036 -0.932 0.582 1.110 0.726
H -1.499 0.513 -0.727 0.651 -1.144 1.443
H -0.102 -0.219 -0.025 1.271 0.616 -1.618
H -0.299 -0.852 -0.618 0.862 -1.073 -1.383
H -0.354 0.022 0.217 3.343 -0.410 -1.213
H 0.070 0.057 0.174 2.931 0.451 0.255
H 0.573 -0.390 0.045 3.975 -1.793 0.512
H 0.199 -0.054 0.122 2.458 -2.531 -0.119
H 0.037 -0.028 -0.002 2.469 -2.343 2.222

Bond to hydrogen, length, relaxed length, force on H away from its neighbour:
O3–H13 0.983 0.966 -0.954
C4–H14 1.083 1.092 0.186
C4–H15 1.096 1.087 -0.318
C5–H16 1.109 1.090 -0.546
O6–H17 1.008 0.964 -1.784
C7–H18 1.158 1.099 -1.481
O8–H19 1.015 0.970 -1.741
C9–H20 1.098 1.093 -0.153
C9–H21 1.060 1.092 1.087
C10–H22 1.105 1.092 -0.392
C10–H23 1.087 1.093 0.161
C11–H24 1.072 1.092 0.610
C11–H25 1.094 1.093 -0.100
O12–H26 0.959 0.959 0.028

CCC(=O)CC=O

Energy above the relaxed shape: 1.741 eV

15
forces, positions
C 1.601 -2.656 1.135 1.714 -1.260 -0.983
C -8.200 1.664 2.078 0.430 -0.768 -0.859
C 1.916 1.459 -0.987 0.206 0.431 0.089
O -1.278 -0.550 0.089 1.196 0.974 0.582
C -1.773 -6.962 1.325 -1.180 1.133 0.217
C 9.293 5.105 -4.165 -1.568 1.053 1.763
O -7.685 -3.640 3.444 -2.496 0.650 2.224
H 0.219 -0.879 -1.081 1.704 -2.168 -1.520
H 2.170 1.653 -1.038 2.312 -0.552 -1.401
H 0.824 0.193 0.596 2.027 -1.562 -0.006
H 0.707 0.075 -0.339 -0.174 -0.495 -1.739
H 1.331 0.149 -0.506 -0.371 -1.466 -0.404
H 1.642 1.959 0.720 -1.997 0.436 -0.311
H 0.060 3.104 -1.067 -1.091 2.079 -0.119
H -0.830 -0.671 -0.204 -0.708 1.564 2.346

Bond to hydrogen, length, relaxed length, force on H away from its neighbour:
C1–H8 1.055 1.087 1.305
C1–H9 1.017 1.088 2.854
C1–H10 1.069 1.087 0.731
C2–H11 1.102 1.094 -0.098
C2–H12 1.156 1.094 -1.212
C5–H13 1.197 1.086 -2.580
C5–H14 1.008 1.092 3.275
C6–H15 1.158 1.102 -1.015

C=CCS/C=C\[S@](C)=O

Energy above the relaxed shape: 0.386 eV

19
forces, positions
C 4.356 -3.860 2.992 -3.414 0.248 0.656
C 0.078 -0.108 0.049 -2.380 0.763 1.319
C -0.013 0.011 0.011 -1.353 -0.066 2.010
S 0.021 0.000 -0.009 0.308 0.139 1.296
C -0.027 0.013 0.034 0.017 -0.463 -0.314
C 0.012 -0.007 -0.011 0.981 -0.835 -1.161
S 0.012 -0.016 -0.010 2.690 -0.913 -0.706
C 0.021 0.016 0.026 3.144 0.693 -1.378
O -0.005 0.005 0.009 3.314 -1.931 -1.583
H -4.512 3.963 -3.093 -4.049 0.805 0.221
H 0.080 -0.017 0.051 -3.570 -0.822 0.604
H -0.013 -0.001 -0.008 -2.235 1.836 1.356
H 0.005 -0.001 0.001 -1.224 0.244 3.047
H 0.001 0.011 -0.006 -1.618 -1.122 2.000
H -0.001 -0.002 -0.004 -1.020 -0.464 -0.631
H 0.004 -0.001 -0.003 0.773 -1.169 -2.170
H -0.023 -0.002 -0.006 4.215 0.810 -1.220
H -0.003 0.002 -0.015 2.913 0.704 -2.441
H 0.006 -0.007 -0.007 2.594 1.467 -0.845

Bond to hydrogen, length, relaxed length, force on H away from its neighbour:
C1–H10 0.950 1.080 6.755
C1–H11 1.083 1.083 0.003
C2–H12 1.083 1.083 -0.003
C3–H13 1.090 1.090 0.001
C3–H14 1.089 1.089 -0.011
C5–H15 1.084 1.084 0.002
C6–H16 1.083 1.083 0.002
C8–H17 1.089 1.089 -0.024
C8–H18 1.088 1.088 0.015
C8–H19 1.089 1.089 -0.011

CSC(C)=N

Energy above the relaxed shape: 0.535 eV

12
forces, positions
C -2.147 -2.304 1.744 -1.359 -1.035 -1.318
S 2.190 0.446 -1.320 -1.367 -0.360 0.379
C -0.683 -0.377 -0.520 0.407 0.251 0.275
C -2.690 -1.403 1.642 0.853 0.940 1.516
N 1.505 0.765 0.878 1.089 0.062 -0.793
H 0.459 0.155 0.024 -0.664 -1.855 -1.411
H 0.514 0.334 0.263 -2.363 -1.505 -1.448
H 0.620 1.743 -1.296 -1.284 -0.343 -2.075
H 2.188 0.790 -0.169 1.810 1.304 1.424
H 0.289 -0.245 -0.131 0.155 1.757 1.764
H 0.204 0.900 -1.036 0.785 0.209 2.388
H -2.450 -0.804 -0.079 2.108 0.455 -0.681

Bond to hydrogen, length, relaxed length, force on H away from its neighbour:
C1–H6 1.079 1.086 0.176
C1–H7 1.116 1.086 -0.634
C1–H8 1.028 1.084 2.172
C4–H9 1.028 1.088 2.332
C4–H10 1.103 1.089 -0.394
C4–H11 1.140 1.090 -1.382
N5–H12 1.098 1.018 -2.570